Proton affinities (calculated, gas phase, 298.15 K, machine-learned potential, ±0.6 kcal/mol)

CN(C)c1ccc(-c2ccccc2)nn1

ion formed,atom,proton affinity (kcal/mol)
CN(C)c1ccc(-c2ccccc2)[nH+]n1,N,237.5
CN(C)c1ccc(-c2ccccc2)n[nH+]1,N,236.4
C[NH+](C)c1ccc(-c2ccccc2)nn1,N,220.0

C#Cc1cc(C(C)C)cc(N(C)C)c1

ion formed,atom,proton affinity (kcal/mol)
C#Cc1cc(C(C)C)cc([NH+](C)C)c1,N,225.8

C#CC1CC(=O)N([N+](=O)[O-])C1

ion formed,atom,proton affinity (kcal/mol)
C#CC1CC(=[OH+])N([N+](=O)[O-])C1,O,200.4